**Isomers (computed, gas phase, 298.15 K)**

C10H18N2O (±0.6 kcal/mol)

isomer: relative enthalpy (kcal/mol)
- NC(=O)[C@@H]1C[C@H]2CCCCN[C@@H]2C1: 0.0
- CO/C(CC(C)(C)C)=N/CCC#N: 24.4
- CN(C)c1oc(N)cc1C(C)(C)C: 30.5
- O=C(NC1CCC1)N1CCCCC1: 16.6
- CC#CCNC(=O)[C@@H](N)C(C)(C)C: 36.7

C11H15NO2 (±0.2 kcal/mol)

- COc1ccc(/C=N/CCCO)cc1: 0.0
- COc1ccc(/C=N\CCCO)cc1: 5.6

C9H10S (±0.2 kcal/mol)

- S/C=C/Cc1ccccc1: 0.2
- S/C=C\Cc1ccccc1: 0.0

C10H13N5O (±0.3 kcal/mol)

- O/N=C/[C@@]12Cc3cnnnc3[C@@H]1CCCN2: 0.0
- O/N=C\[C@@]12Cc3cnnnc3[C@@H]1CCCN2: 4.4
- O/N=C/[C@@]12Cc3cnnnc3[C@H]1CCCN2: 6.1
- O/N=C\[C@@]12Cc3cnnnc3[C@H]1CCCN2: 5.9

C8H14F3N (±0.2 kcal/mol)

- CN(C)[C@@H]1CC[C@@H](C(F)(F)F)C1: 0.0
- CN(C)[C@@H]1CC[C@H](C(F)(F)F)C1: 0.5

C8H14O3 (±0.2 kcal/mol)

- CO[C@@H]1CCCC[C@@H]1C(=O)O: 1.0
- CO[C@@H]1CCCC[C@H]1C(=O)O: 0.0

C6H7NO3 (±0.2 kcal/mol)

- CC#CC/C(=N\O)C(=O)O: 0.0
- CC#CC/C(=N/O)C(=O)O: 3.1

C13H15N3O2S3 (±0.3 kcal/mol)

- O=C(Cc1cc([C@@H](S)CO)sn1)[C@H]1NCCc2cnsc21: 0.0
- O=C(Cc1cc([C@@H](S)CO)sn1)[C@@H]1NCCc2cnsc21: 2.1